Computed conformers (gas phase, atoms numbered as in the SMILES, hydrogens last, ±0.004 eV)

**NC(=O)C[C@@H](C=O)N=O**

conformer  shape                                                                                      energy above the lowest (eV)
1          H10-N1-C2-O3 171°; N1-C2-C4-C5 156°; C2-C4-C5-C6 161°; C4-C5-C6-O7 -13°; C4-C5-N8-O9 8°    0.000
2          H10-N1-C2-O3 -9°; N1-C2-C4-C5 -145°; C2-C4-C5-C6 74°; C4-C5-C6-O7 -5°; C4-C5-N8-O9 6°      0.010
3          H10-N1-C2-O3 -9°; N1-C2-C4-C5 -146°; C2-C4-C5-C6 77°; C4-C5-C6-O7 -8°; C4-C5-N8-O9 173°    0.042
4          H10-N1-C2-O3 2°; N1-C2-C4-C5 161°; C2-C4-C5-C6 167°; C4-C5-C6-O7 -13°; C4-C5-N8-O9 169°    0.044
5          H10-N1-C2-O3 -160°; N1-C2-C4-C5 -105°; C2-C4-C5-C6 81°; C4-C5-C6-O7 -6°; C4-C5-N8-O9 170°  0.056

**O=C(NCOc1nnn[nH]1)Nc1cnsc1**

conformer  shape                                                                                                                     energy above the lowest (eV)
1          O1-C2-N3-C4 13°; C2-N3-C4-O5 81°; N3-C4-O5-C6 63°; C4-O5-C6-N7 -5°; O1-C2-N11-C12 0°; hydrogen bond N3-H···N7 2.29 Å      0.000
2          O1-C2-N3-C4 -150°; C2-N3-C4-O5 -120°; N3-C4-O5-C6 82°; C4-O5-C6-N7 4°; O1-C2-N11-C12 0°; hydrogen bond N11-H···N7 1.92 Å  0.000
3          O1-C2-N3-C4 -13°; C2-N3-C4-O5 -78°; N3-C4-O5-C6 -63°; C4-O5-C6-N7 3°; O1-C2-N11-C12 -2°                                   0.057
4          O1-C2-N3-C4 173°; C2-N3-C4-O5 73°; N3-C4-O5-C6 70°; C4-O5-C6-N7 3°; O1-C2-N11-C12 -1°                                     0.143
5          O1-C2-N3-C4 10°; C2-N3-C4-O5 78°; N3-C4-O5-C6 -180°; C4-O5-C6-N7 -7°; O1-C2-N11-C12 1°                                    0.183